# Geometry and vibrations (computed, gas phase, Å, at the energy minimum)

## FC(F)(F)Oc1c(C(F)(F)F)c[nH]c1Br, C6H2BrF6NO

17
FC(F)(F)Oc1c(C(F)(F)F)c[nH]c1Br
F -0.410 3.027 -0.925
F 0.934 1.640 -1.890
F -0.490 -1.412 -2.093
C 0.434 -1.995 -1.338
C -0.197 1.731 -1.188
H -0.623 0.421 3.172
H -1.133 2.276 1.541
C -0.128 0.947 0.072
C -0.630 1.364 1.279
C 0.446 -0.338 0.283
F -0.189 -2.874 -0.557
F -1.190 1.334 -1.992
N -0.379 0.389 2.199
O 1.153 -1.093 -0.622
C 0.281 -0.650 1.607
Br 0.842 -2.127 2.568
F 1.279 -2.640 -2.115

Harmonic vibrations (cm^-1): 20, 35, 64, 73, 103, 121, 158, 191, 259, 293, 313, 388, 419, 435, 449, 496, 538, 554, 574, 616, 637, 657, 675, 720, 756, 795, 811, 919, 952, 1085, 1148, 1178, 1193, 1224, 1230, 1257, 1306, 1313, 1376, 1441, 1487, 1575, 1635, 3287, 3677
Zero-point energy: 54.9 kcal/mol
Entropy at 298.15 K (vibrations below 60 cm^-1 counted as 60): 493.8 J/(mol K)
Rotational constants (GHz): 0.642, 0.344, 0.246

## N[C@H](CO)c1cc(Oc2n[nH]c(O)n2)c(OCC(F)(F)F)s1, C10H11F3N4O4S

33
N[C@H](CO)c1cc(Oc2n[nH]c(O)n2)c(OCC(F)(F)F)s1
F 4.739 -0.482 0.163
O 0.211 2.253 -0.136
H -3.347 -2.035 3.825
N -2.488 -1.704 3.405
C -3.376 -1.971 1.170
O 2.180 3.485 -4.107
N 0.721 1.056 -2.095
H -3.547 -0.184 2.328
F 4.270 -1.508 -1.677
H -4.190 -3.430 2.153
O 2.065 0.083 0.577
H -2.591 -2.674 0.884
C -0.139 1.080 0.492
C -1.458 0.844 0.961
C 0.715 2.155 -1.376
H 2.313 4.383 -3.786
C 3.849 -0.565 -0.823
H -2.277 1.527 0.796
N 1.234 3.270 -1.952
H 2.539 -1.901 0.174
H -2.050 -1.086 4.075
S -0.056 -1.173 1.713
F 3.854 0.599 -1.473
H -3.704 -1.434 0.282
C -1.569 -0.339 1.629
C 2.474 -0.932 -0.324
C 0.732 0.086 0.822
O -4.505 -2.652 1.692
H 1.505 0.892 -4.017
H 1.799 -0.980 -1.177
C -2.805 -0.977 2.179
N 1.307 1.511 -3.255
C 1.597 2.806 -3.124

Harmonic vibrations (cm^-1): 20, 23, 34, 38, 46, 60, 86, 96, 101, 141, 144, 182, 194, 209, 217, 245, 261, 282, 307, 342, 354, 364, 379, 399, 407, 448, 457, 459, 481, 523, 541, 555, 583, 612, 622, 680, 690, 710, 716, 739, 764, 778, 813, 846, 874, 884, 921, 994, 1008, 1038, 1061, 1070, 1087, 1100, 1101, 1150, 1163, 1174, 1197, 1204, 1207, 1226, 1252, 1282, 1322, 1327, 1341, 1348, 1368, 1394, 1414, 1426, 1442, 1458, 1495, 1498, 1532, 1558, 1619, 1644, 1652, 1661, 2993, 3040, 3054, 3113, 3125, 3221, 3502, 3587, 3694, 3820, 3857
Zero-point energy: 146.5 kcal/mol
Entropy at 298.15 K (vibrations below 60 cm^-1 counted as 60): 639.2 J/(mol K)
Rotational constants (GHz): 0.391, 0.148, 0.120

## NC(=O)c1cc(C(=O)O)no1, C5H4N2O4

15
NC(=O)c1cc(C(=O)O)no1
O 1.685 -2.979 -0.254
N -0.466 -0.671 1.336
C 0.349 -1.165 0.432
H 1.066 -3.973 1.710
C 0.552 -0.280 -0.656
N -1.292 2.918 -0.393
H -1.717 2.675 0.482
H -1.503 3.796 -0.830
C -0.456 2.070 -1.032
O 0.079 2.295 -2.098
H 1.163 -0.419 -1.528
O -0.827 0.571 0.858
C -0.212 0.786 -0.327
O 0.619 -3.117 1.719
C 0.959 -2.506 0.580

Harmonic vibrations (cm^-1): 48, 66, 120, 120, 226, 237, 261, 317, 471, 475, 533, 542, 570, 641, 662, 667, 718, 777, 797, 873, 969, 997, 1014, 1078, 1100, 1176, 1249, 1354, 1372, 1488, 1517, 1619, 1657, 1775, 1812, 3304, 3609, 3749, 3772
Zero-point energy: 62.5 kcal/mol
Entropy at 298.15 K (vibrations below 60 cm^-1 counted as 60): 412.2 J/(mol K)
Rotational constants (GHz): 3.288, 0.598, 0.506

## CC(C)/C(=N/c1ccc2cnncc2c1)N1CCC[C@H]1S, C16H20N4S

41
CC(C)/C(=N/c1ccc2cnncc2c1)N1CCC[C@H]1S
C -0.152 -0.629 -2.518
H -0.500 -0.961 4.418
H -2.158 -1.121 -0.599
H 4.361 -0.685 -0.688
H -1.408 4.575 0.350
N 4.095 -2.832 -3.140
C -0.486 -1.191 1.085
H -1.178 3.508 -1.046
C -2.886 2.302 0.760
H 0.159 3.808 0.058
H -3.229 1.430 1.319
C 2.840 -2.651 -3.466
N -0.415 1.084 -0.836
N 4.626 -2.096 -2.115
H -1.180 -0.448 -2.803
S -2.095 -1.868 0.511
N -0.550 0.228 1.379
H -1.094 2.685 1.880
H -1.829 0.963 2.920
C 1.709 -0.058 -1.080
C -0.922 -0.945 3.417
C 2.503 -0.983 -1.779
C 0.379 0.114 -1.429
H 0.254 -1.410 0.326
C 3.873 -1.232 -1.486
H -1.953 -1.290 3.476
C -0.142 -1.809 2.431
H 2.482 -3.263 -4.286
H 0.932 -1.702 2.590
H 2.133 0.523 -0.270
C -0.919 3.667 -0.002
H 0.192 -2.113 -4.014
H -3.398 3.183 1.145
H -0.394 -2.866 2.481
C 0.612 -1.544 -3.196
H -0.099 1.070 3.258
C -1.369 2.486 0.844
H -3.175 2.164 -0.282
C -0.703 1.192 0.412
C 1.961 -1.738 -2.831
C -0.876 0.455 2.801

Harmonic vibrations (cm^-1): 26, 36, 40, 56, 60, 94, 131, 144, 164, 176, 178, 208, 213, 223, 244, 259, 282, 287, 328, 350, 391, 400, 442, 450, 464, 474, 519, 534, 582, 606, 625, 666, 688, 698, 722, 769, 794, 814, 820, 843, 849, 874, 883, 894, 914, 928, 936, 940, 951, 956, 961, 980, 982, 987, 994, 1030, 1078, 1107, 1122, 1146, 1152, 1165, 1195, 1206, 1216, 1227, 1246, 1271, 1277, 1289, 1299, 1313, 1328, 1332, 1340, 1346, 1360, 1367, 1383, 1390, 1400, 1421, 1433, 1436, 1464, 1489, 1494, 1496, 1504, 1506, 1518, 1521, 1536, 1596, 1619, 1658, 1685, 2699, 3034, 3044, 3047, 3060, 3069, 3079, 3106, 3113, 3117, 3120, 3125, 3137, 3142, 3158, 3159, 3160, 3175, 3179, 3195
Zero-point energy: 212.6 kcal/mol
Entropy at 298.15 K (vibrations below 60 cm^-1 counted as 60): 602.0 J/(mol K)
Rotational constants (GHz): 0.479, 0.181, 0.165